A molecule relaxed and distorted, calculated positions (nm). Atoms in the order of the SMILES, hydrogens last

C=C/C=C(/C(=O)F)C(C)C

331.4 kJ/mol higher:
atom	x (nm)	y (nm)	z (nm)
C1	-0.0957	-0.3271	-0.0810
C2	-0.0911	-0.1962	-0.0644
C3	0.0412	-0.1510	-0.0079
C4	0.0631	-0.0151	0.0075
C5	0.1841	0.0337	0.0683
O6	0.2360	0.1202	0.1128
F7	0.2756	-0.0899	0.0915
C8	-0.0285	0.0997	0.0066
C9	0.0094	0.1988	-0.0972
C10	-0.0771	0.1727	0.1389
H11	-0.0233	-0.4022	-0.0695
H12	-0.1906	-0.3748	-0.1250
H13	-0.1600	-0.1245	-0.0734
H14	0.1134	-0.2100	0.0093
H15	-0.1368	0.0484	-0.0478
H16	0.0411	0.1573	-0.1946
H17	-0.0643	0.2756	-0.1163
H18	0.1156	0.2426	-0.0666
H19	-0.1550	0.2370	0.1195
H20	0.0196	0.2117	0.1726
H21	-0.1101	0.0910	0.2152

Relaxed:
atom	x (nm)	y (nm)	z (nm)
C1	-0.0972	-0.3308	-0.0856
C2	-0.0842	-0.1997	-0.0611
C3	0.0386	-0.1445	-0.0074
C4	0.0632	-0.0148	0.0213
C5	0.1959	0.0207	0.0756
O6	0.2354	0.1285	0.1060
F7	0.2781	-0.0859	0.0905
C8	-0.0348	0.0985	0.0022
C9	0.0153	0.2003	-0.1005
C10	-0.0707	0.1661	0.1346
H11	-0.0160	-0.3995	-0.0659
H12	-0.1887	-0.3719	-0.1255
H13	-0.1672	-0.1337	-0.0817
H14	0.1175	-0.2163	0.0108
H15	-0.1261	0.0546	-0.0376
H16	0.0379	0.1521	-0.1955
H17	-0.0615	0.2756	-0.1180
H18	0.1048	0.2506	-0.0648
H19	-0.1481	0.2409	0.1179
H20	0.0160	0.2158	0.1777
H21	-0.1085	0.0936	0.2066